# Calculated bond lengths and angles of CC(=O)Cc1cc(C2CCC2)n[nH]1 (gas phase, atoms numbered as in the SMILES, hydrogens last)

bond: length (Å)
- C1-C2: 1.503
- C2=O3: 1.212
- C2-C4: 1.517
- C4-C5: 1.492
- C5:C6: 1.378
- C6:C7: 1.414
- C7-C8: 1.483
- C8-C9: 1.550
- C9-C10: 1.543
- C10-C11: 1.544
- C7:N12: 1.331
- N12:N13: 1.345
- N13:C5: 1.351
- C11-C8: 1.549
- C1-H14: 1.085
- C1-H15: 1.090
- C1-H16: 1.091
- C4-H17: 1.089
- C4-H18: 1.097
- C6-H19: 1.077
- C8-H20: 1.090
- C9-H21: 1.088
- C9-H22: 1.090
- C10-H23: 1.087
- C10-H24: 1.089
- C11-H25: 1.088
- C11-H26: 1.090
- N13-H27: 1.005

angle: value (degrees)
- C1-C2-O3: 122.0
- C1-C2-C4: 116.0
- O3-C2-C4: 122.0
- C2-C4-C5: 115.9
- C4-C5-C6: 130.0
- C4-C5-N13: 123.9
- C6-C5-N13: 106.1
- C5-C6-C7: 105.1
- C6-C7-C8: 128.4
- C6-C7-N12: 110.9
- C8-C7-N12: 120.8
- C7-C8-C9: 119.4
- C7-C8-C11: 119.4
- C9-C8-C11: 87.5